Conformers, computed (isolated molecules, atoms numbered as in the SMILES, hydrogens last, from a machine-learned potential, ±0.4 kJ/mol)

O=C(NC#CN[C@H]1C[C@@H]2NCOC[C@H]2CN1)n1cncc1Br

{"conformer": "1", "shape": "O1-C2-N3-C4 1°; C5-N6-C7-C8 -166°; O1-C2-N17-C18 10°; N6 on C7 axial; N10 on C9 equatorial; C13 on C14 equatorial; C8 on C9 equatorial; C15 on C14 equatorial", "relative_energy_kj_per_mol": 0.0}
{"conformer": "2", "shape": "O1-C2-N3-C4 -159°; C5-N6-C7-C8 -160°; O1-C2-N17-C18 47°; N6 on C7 axial; N10 on C9 equatorial; C13 on C14 equatorial; C8 on C9 equatorial; C15 on C14 equatorial", "relative_energy_kj_per_mol": 1.2}
{"conformer": "3", "shape": "O1-C2-N3-C4 157°; C5-N6-C7-C8 -178°; O1-C2-N17-C18 -52°; N6 on C7 axial; N10 on C9 equatorial; C13 on C14 equatorial; C8 on C9 equatorial; C15 on C14 equatorial", "relative_energy_kj_per_mol": 1.6}
{"conformer": "4", "shape": "O1-C2-N3-C4 -159°; C5-N6-C7-C8 54°; O1-C2-N17-C18 50°; N6 on C7 axial; N10 on C9 equatorial; C13 on C14 equatorial; C8 on C9 equatorial; C15 on C14 equatorial", "relative_energy_kj_per_mol": 12.8}

O=C(NC#CN[C@H]1C[C@@H]2NCOC[C@@H]2CN1)n1cncc1Br

{"conformer": "1", "shape": "O1-C2-N3-C4 0°; C5-N6-C7-C8 -175°; O1-C2-N17-C18 1°; N6 on C7 axial; N10 on C9 equatorial; C13 on C14 axial; C8 on C9 axial; C15 on C14 equatorial", "relative_energy_kj_per_mol": 0.0}
{"conformer": "2", "shape": "O1-C2-N3-C4 3°; C5-N6-C7-C8 62°; O1-C2-N17-C18 13°", "relative_energy_kj_per_mol": 0.5}
{"conformer": "3", "shape": "O1-C2-N3-C4 159°; C5-N6-C7-C8 -175°; O1-C2-N17-C18 137°; N6 on C7 axial; N10 on C9 equatorial; C13 on C14 axial; C8 on C9 axial; C15 on C14 equatorial", "relative_energy_kj_per_mol": 5.5}
{"conformer": "4", "shape": "O1-C2-N3-C4 -161°; C5-N6-C7-C8 -66°; O1-C2-N17-C18 -135°; N6 on C7 axial; N10 on C9 equatorial; C13 on C14 axial; C8 on C9 axial; C15 on C14 equatorial", "relative_energy_kj_per_mol": 11.4}
{"conformer": "5", "shape": "O1-C2-N3-C4 2°; C5-N6-C7-C8 63°; O1-C2-N17-C18 9°", "relative_energy_kj_per_mol": 12.9}

O=C(NC#Cc1c[nH]cc1O)c1ccccc1

{"conformer": "1", "shape": "O1-C2-N3-C4 -1°; C9-C10-O11-H22 175°; O1-C2-C12-C13 155°", "relative_energy_kj_per_mol": 0.0}
{"conformer": "2", "shape": "O1-C2-N3-C4 -162°; C9-C10-O11-H22 177°; O1-C2-C12-C13 -145°", "relative_energy_kj_per_mol": 0.2}
{"conformer": "3", "shape": "O1-C2-N3-C4 161°; C9-C10-O11-H22 -178°; O1-C2-C12-C13 143°", "relative_energy_kj_per_mol": 0.2}
{"conformer": "4", "shape": "O1-C2-N3-C4 163°; C9-C10-O11-H22 177°; O1-C2-C12-C13 -35°", "relative_energy_kj_per_mol": 0.8}
{"conformer": "5", "shape": "O1-C2-N3-C4 -164°; C9-C10-O11-H22 3°; O1-C2-C12-C13 -145°", "relative_energy_kj_per_mol": 9.9}

O=C(NC#Cc1ccccc1)c1nnon1

{"conformer": "1", "shape": "O1-C2-N3-C4 0°; O1-C2-C12-N13 180°", "relative_energy_kj_per_mol": 0.0}
{"conformer": "2", "shape": "O1-C2-N3-C4 175°; O1-C2-C12-N13 -31°", "relative_energy_kj_per_mol": 11.1}
{"conformer": "3", "shape": "O1-C2-N3-C4 -173°; O1-C2-C12-N13 -123°", "relative_energy_kj_per_mol": 12.2}
{"conformer": "4", "shape": "O1-C2-N3-C4 179°; O1-C2-C12-N13 179°", "relative_energy_kj_per_mol": 16.6}

O=C(NC#Cc1n[nH]c(S(=O)(=O)N/C=N/O)n1)c1cnoc1

{"conformer": "1", "shape": "O1-C2-N3-C4 -175°; N8-C9-S10-O11 117°; C9-S10-N13-C14 -71°; S10-N13-C14-N15 134°; C14-N15-O16-H27 165°", "relative_energy_kj_per_mol": 0.0}
{"conformer": "2", "shape": "O1-C2-N3-C4 180°; N8-C9-S10-O11 9°; C9-S10-N13-C14 -70°; S10-N13-C14-N15 148°; C14-N15-O16-H27 180°", "relative_energy_kj_per_mol": 8.1}
{"conformer": "3", "shape": "O1-C2-N3-C4 -179°; N8-C9-S10-O11 6°; C9-S10-N13-C14 73°; S10-N13-C14-N15 -154°; C14-N15-O16-H27 -179°", "relative_energy_kj_per_mol": 8.5}
{"conformer": "4", "shape": "O1-C2-N3-C4 -179°; N8-C9-S10-O11 -6°; C9-S10-N13-C14 -74°; S10-N13-C14-N15 155°; C14-N15-O16-H27 180°", "relative_energy_kj_per_mol": 8.6}

O=C(NC#Cc1n[nH]c(S(=O)(=O)N/C=N\O)n1)c1cnoc1

{"conformer": "1", "shape": "O1-C2-N3-C4 172°; N8-C9-S10-O11 27°; C9-S10-N13-C14 -61°; S10-N13-C14-N15 139°; C14-N15-O16-H27 -162°; hydrogen bond O16-H···N20 1.95 Å", "relative_energy_kj_per_mol": 0.0}
{"conformer": "2", "shape": "O1-C2-N3-C4 179°; N8-C9-S10-O11 124°; C9-S10-N13-C14 75°; S10-N13-C14-N15 -160°; C14-N15-O16-H27 180°", "relative_energy_kj_per_mol": 12.8}
{"conformer": "3", "shape": "O1-C2-N3-C4 180°; N8-C9-S10-O11 125°; C9-S10-N13-C14 -81°; S10-N13-C14-N15 167°; C14-N15-O16-H27 -180°", "relative_energy_kj_per_mol": 13.7}
{"conformer": "4", "shape": "O1-C2-N3-C4 179°; N8-C9-S10-O11 9°; C9-S10-N13-C14 -77°; S10-N13-C14-N15 164°; C14-N15-O16-H27 180°", "relative_energy_kj_per_mol": 19.3}
{"conformer": "5", "shape": "O1-C2-N3-C4 -174°; N8-C9-S10-O11 122°; C9-S10-N13-C14 77°; S10-N13-C14-N15 -164°; C14-N15-O16-H27 180°", "relative_energy_kj_per_mol": 19.7}